## Tautomers, calculated (gas phase, 298.15 K, ±0.4 kcal/mol)

| tautomer A | tautomer B | ΔH (A to B) (kcal/mol) | ΔG (A to B) (kcal/mol) | B at equilibrium (%) |
| --- | --- | --- | --- | --- |
| CN(CO)C(=O)CF | CN(CO)C(O)=CF | 23.3 | 23.5 | <1 |
| CCC=CNC(C)=O | CCC=CN=C(C)O | 11.7 | 11.9 | <1 |
| CCC=CNC(C)=O | CCCC=NC(C)=O | 6.5 | 6.5 | <1 |
| CCC=CNC(C)=O | C=C(O)N=CCCC | 21.5 | 22.4 | <1 |
| [N-]=[N+]=CC(=O)CS | [N-]=[N+]=CC(O)C=S | 22.5 | 22.6 | <1 |
| [N-]=[N+]=CC(=O)CS | [N-]=[N+]=CC(O)=CS | 11.3 | 11.7 | <1 |
| CC=NOC(C)=O | C=C(O)ON=CC | 22.3 | 22.5 | <1 |
| CN(CCl)C(=O)CF | CN(CCl)C(O)=CF | 20.6 | 21.2 | <1 |
| ON=Cc1nc[nH]n1 | ON=C=C1NC=NN1 | 46.3 | 44.9 | <1 |
| ON=Cc1nc[nH]n1 | ON=Cc1nnc[nH]1 | 1.6 | 1.3 | 10 |
| ON=Cc1nc[nH]n1 | O=NC=C1NC=NN1 | 19.2 | 19.3 | <1 |
| ON=Cc1nc[nH]n1 | O=NCc1nc[nH]n1 | 15.3 | 14.3 | <1 |